Calculated effects of one substituent (gas phase, 298.15 K, machine-learned potential, ±2 kJ/mol)

Bond dissociation enthalpy:

substituent: molecule; product; bond dissociation enthalpy (kJ/mol)
aminomethyl: CS(=O)(=O)CC(CN)CN; CS(=O)(=O)[CH]C(CN)CN + [H]; 414
H: CS(=O)(=O)CCCN; CS(=O)(=O)[CH]CCN + [H]; 419
hydroxy: CS(=O)(=O)CC(O)CN; CS(=O)(=O)[CH]C(O)CN + [H]; 424
methylsulfonyl: CS(=O)(=O)CC(CN)S(C)(=O)=O; CS(=O)(=O)[CH]C(CN)S(C)(=O)=O + [H]; 415
methylthio: CSC(CN)CS(C)(=O)=O; CSC([CH]S(C)(=O)=O)CN + [H]; 411
methyl: CC(CN)CS(C)(=O)=O; CC([CH]S(C)(=O)=O)CN + [H]; 421
cyclobutyl: CS(=O)(=O)CC(CN)C1CCC1; CS(=O)(=O)[CH]C(CN)C1CCC1 + [H]; 414
isopropenyl: C=C(C)C(CN)CS(C)(=O)=O; C=C(C)C([CH]S(C)(=O)=O)CN + [H]; 417
vinyl: C=CC(CN)CS(C)(=O)=O; C=CC([CH]S(C)(=O)=O)CN + [H]; 414

carbamoyl: Cc1cccc(C(N)=O)c1; Cc1[c]c(C(N)=O)ccc1 + [H]; 463
acetyl: CC(=O)c1cccc(C)c1; CC(=O)c1[c]c(C)ccc1 + [H]; 468
methylthio: CSc1cccc(C)c1; CSc1[c]c(C)ccc1 + [H]; 465
H: Cc1ccccc1; Cc1[c]cccc1 + [H]; 470
bromo: Cc1cccc(Br)c1; Cc1[c]c(Br)ccc1 + [H]; 476
methoxycarbonyl: COC(=O)c1cccc(C)c1; COC(=O)c1[c]c(C)ccc1 + [H]; 475
methoxy: COc1cccc(C)c1; COc1[c]c(C)ccc1 + [H]; 471
carboxy: Cc1cccc(C(=O)O)c1; Cc1[c]c(C(=O)O)ccc1 + [H]; 476
cyano: Cc1cccc(C#N)c1; Cc1[c]c(C#N)ccc1 + [H]; 478
ethyl: CCc1cccc(C)c1; CCc1[c]c(C)ccc1 + [H]; 470
vinyl: C=Cc1cccc(C)c1; C=Cc1[c]c(C)ccc1 + [H]; 469
amino: Cc1cccc(N)c1; Cc1[c]c(N)ccc1 + [H]; 473
benzyl: Cc1cccc(Cc2ccccc2)c1; Cc1[c]c(Cc2ccccc2)ccc1 + [H]; 471
chloro: Cc1cccc(Cl)c1; Cc1[c]c(Cl)ccc1 + [H]; 478
hydroxy: Cc1cccc(O)c1; Cc1[c]c(O)ccc1 + [H]; 473
acetamido: CC(=O)Nc1cccc(C)c1; CC(=O)Nc1[c]c(C)ccc1 + [H]; 473
fluoro: Cc1cccc(F)c1; Cc1[c]c(F)ccc1 + [H]; 481
ethynyl: C#Cc1cccc(C)c1; C#Cc1[c]c(C)ccc1 + [H]; 476
acetoxy: CC(=O)Oc1cccc(C)c1; CC(=O)Oc1[c]c(C)ccc1 + [H]; 475
cyclopropyl: Cc1cccc(C2CC2)c1; Cc1[c]c(C2CC2)ccc1 + [H]; 468
trifluoromethyl: Cc1cccc(C(F)(F)F)c1; Cc1[c]c(C(F)(F)F)ccc1 + [H]; 477
methylsulfonyl: Cc1cccc(S(C)(=O)=O)c1; Cc1[c]c(S(C)(=O)=O)ccc1 + [H]; 478
aminomethyl: Cc1cccc(CN)c1; Cc1[c]c(CN)ccc1 + [H]; 470
hydroxymethyl: Cc1cccc(CO)c1; Cc1[c]c(CO)ccc1 + [H]; 472
phenyl: Cc1cccc(-c2ccccc2)c1; Cc1[c]c(-c2ccccc2)ccc1 + [H]; 470
formyl: Cc1cccc(C=O)c1; Cc1[c]c(C=O)ccc1 + [H]; 473
methyl: Cc1cccc(C)c1; Cc1[c]c(C)ccc1 + [H]; 470
tert-butyl: Cc1cccc(C(C)(C)C)c1; Cc1[c]c(C(C)(C)C)ccc1 + [H]; 465
nitro: Cc1cccc([N+](=O)[O-])c1; Cc1[c]c([N+](=O)[O-])ccc1 + [H]; 482
dimethylamino: Cc1cccc(N(C)C)c1; Cc1[c]c(N(C)C)ccc1 + [H]; 465
mercapto: Cc1cccc(S)c1; Cc1[c]c(S)ccc1 + [H]; 471
isopropyl: Cc1cccc(C(C)C)c1; Cc1[c]c(C(C)C)ccc1 + [H]; 468

Proton affinity:

substituent: molecule; product; proton affinity (kJ/mol)
methylsulfonyl: CS(=O)(=O)c1ccc(C#N)cn1; CS(=O)(=O)c1ccc(C#N)c[nH+]1; 851
acetamido: CC(=O)Nc1ccc(C#N)cn1; CC(=O)Nc1ccc(C#N)c[nH+]1; 909
methylthio: CSc1ccc(C#N)cn1; CSc1ccc(C#N)c[nH+]1; 885
cyclopropyl: N#Cc1ccc(C2CC2)nc1; N#Cc1ccc(C2CC2)[nH+]c1; 899
cyano: N#Cc1ccc(C#N)nc1; N#Cc1ccc(C#N)[nH+]c1; 821
aminomethyl: N#Cc1ccc(CN)nc1; N#Cc1ccc(CN)[nH+]c1; 928
acetoxy: CC(=O)Oc1ccc(C#N)cn1; CC(=O)Oc1ccc(C#N)c[nH+]1; 892
mercapto: N#Cc1ccc(S)nc1; N#Cc1ccc(S)[nH+]c1; 868
hydroxymethyl: N#Cc1ccc(CO)nc1; N#Cc1ccc(CO)[nH+]c1; 903
tert-butyl: CC(C)(C)c1ccc(C#N)cn1; CC(C)(C)c1ccc(C#N)c[nH+]1; 908
bromo: N#Cc1ccc(Br)nc1; N#Cc1ccc(Br)[nH+]c1; 855
methoxy: COc1ccc(C#N)cn1; COc1ccc(C#N)c[nH+]1; 880
methoxycarbonyl: COC(=O)c1ccc(C#N)cn1; COC(=O)c1ccc(C#N)c[nH+]1; 893
hydroxy: N#Cc1ccc(O)nc1; N#Cc1ccc(O)[nH+]c1; 858
ethyl: CCc1ccc(C#N)cn1; CCc1ccc(C#N)c[nH+]1; 897
isopropyl: CC(C)c1ccc(C#N)cn1; CC(C)c1ccc(C#N)c[nH+]1; 901
vinyl: C=Cc1ccc(C#N)cn1; C=Cc1ccc(C#N)c[nH+]1; 890
amino: N#Cc1ccc(N)nc1; N#Cc1ccc(N)[nH+]c1; 893
trifluoromethyl: N#Cc1ccc(C(F)(F)F)nc1; N#Cc1ccc(C(F)(F)F)[nH+]c1; 835
phenyl: N#Cc1ccc(-c2ccccc2)nc1; N#Cc1ccc(-c2ccccc2)[nH+]c1; 907
dimethylamino: CN(C)c1ccc(C#N)cn1; CN(C)c1ccc(C#N)c[nH+]1; 922
benzyl: N#Cc1ccc(Cc2ccccc2)nc1; N#Cc1ccc(Cc2ccccc2)[nH+]c1; 920
formyl: N#Cc1ccc(C=O)nc1; N#Cc1ccc(C=O)[nH+]c1; 860
carboxy: N#Cc1ccc(C(=O)O)nc1; N#Cc1ccc(C(=O)O)[nH+]c1; 866
nitro: N#Cc1ccc([N+](=O)[O-])nc1; N#Cc1ccc([N+](=O)[O-])[nH+]c1; 822
acetyl: CC(=O)c1ccc(C#N)cn1; CC(=O)c1ccc(C#N)c[nH+]1; 878
chloro: N#Cc1ccc(Cl)nc1; N#Cc1ccc(Cl)[nH+]c1; 850
ethynyl: C#Cc1ccc(C#N)cn1; C#Cc1ccc(C#N)c[nH+]1; 880
H: N#Cc1cccnc1; N#Cc1ccc[nH+]c1; 874
carbamoyl: N#Cc1ccc(C(N)=O)nc1; N#Cc1ccc(C(N)=O)[nH+]c1; 870
fluoro: N#Cc1ccc(F)nc1; N#Cc1ccc(F)[nH+]c1; 830